Electron affinities of radicals (calculated, gas phase, 298.15 K, ±0.02 eV)

radical: anion | electron affinity (eV)
COC1CCCC(C(F)(F)F)[N]1: COC1CCCC(C(F)(F)F)[N-]1 | 1.715
CS[C]1CC(C(F)(F)F)OC1=O: CS[C-]1CC(C(F)(F)F)OC1=O | 2.184
[CH2]S(=O)(=O)c1cccc(NCCl)c1: [CH2-]S(=O)(=O)c1cccc(NCCl)c1 | 2.441